Relaxed molecules, computed positions (nm). Atoms in the order of the SMILES, hydrogens last

## O=COCCCl

atom x y z
O1 0.1365 0.1624 0.0015
C2 0.1137 0.1065 -0.1020
O3 0.0536 -0.0124 -0.1150
C4 0.0177 -0.0770 0.0085
C5 -0.1121 -0.0200 0.0608
Cl6 -0.1610 -0.1129 0.2045
H7 0.1393 0.1451 -0.2010
H8 0.0974 -0.0641 0.0812
H9 0.0064 -0.1821 -0.0164
H10 -0.1913 -0.0292 -0.0130
H11 -0.1004 0.0836 0.0908

## C=CCC(=O)/C=C(/O)SC

atom x y z
C1 0.1821 0.0506 0.2587
C2 0.0572 0.0735 0.2186
C3 0.0190 0.1710 0.1112
C4 -0.0427 0.0969 -0.0066
O5 -0.1633 0.0996 -0.0250
C6 0.0529 0.0257 -0.0910
C7 0.0250 -0.0488 -0.2001
O8 0.1282 -0.0814 -0.2819
S9 -0.1283 -0.1098 -0.2579
C10 -0.2092 -0.1727 -0.1096
H11 0.2041 -0.0217 0.3358
H12 0.2655 0.1046 0.2156
H13 -0.0245 0.0181 0.2636
H14 -0.0557 0.2413 0.1475
H15 0.1075 0.2258 0.0783
H16 0.1580 0.0403 -0.0699
H17 0.0994 -0.1530 -0.3394
H18 -0.1357 -0.2218 -0.0463
H19 -0.2582 -0.0922 -0.0564
H20 -0.2813 -0.2458 -0.1452

## OC1=C[C@@H](O)C1

atom x y z
O1 0.0017 0.0552 0.2267
C2 0.0010 0.0138 0.0987
C3 -0.0523 -0.0877 0.0288
C4 0.0183 -0.0438 -0.0976
O5 -0.0612 -0.0116 -0.2096
C6 0.0764 0.0760 -0.0149
H7 -0.0498 -0.0060 0.2799
H8 -0.1155 -0.1719 0.0525
H9 0.0949 -0.1118 -0.1344
H10 -0.1380 0.0361 -0.1776
H11 0.1847 0.0791 -0.0040
H12 0.0397 0.1727 -0.0486